## Reaction enthalpies from bond strengths, computed (isolated molecules, 298.15 K, bond dissociation enthalpies in kJ/mol, from a machine-learned potential, ±2 kJ/mol)

O=C(O)CC(F)COc1ccccc1 + chlorine (ClCl) → O=C(O)CC(F)Cl + ClCOc1ccccc1
Broken: C-C in O=C(O)CC(F)COc1ccccc1 374, Cl-Cl in chlorine (ClCl) 242
Formed: C-Cl in O=C(O)CC(F)Cl 357, C-Cl in ClCOc1ccccc1 345
ΔH = 616 - 702 = -86 kJ/mol

O=C(O)CCC(F)c1ccc(C(F)(F)F)cc1 + water (O) → OC(F)(F)F + O=C(O)CCC(F)c1ccccc1
Broken: C-C in O=C(O)CCC(F)c1ccc(C(F)(F)F)cc1 464, O-H in water (O) 496
Formed: C-O in OC(F)(F)F 480, C-H in O=C(O)CCC(F)c1ccccc1 472
ΔH = 960 - 952 = 8 kJ/mol

O=[N+]([O-])c1ccc(CCF)cc1 + chlorine (ClCl) → hydrogen chloride (Cl) + O=[N+]([O-])c1ccc(CCF)cc1Cl
Broken: H-C in O=[N+]([O-])c1ccc(CCF)cc1 483, Cl-Cl in chlorine (ClCl) 242
Formed: H-Cl in hydrogen chloride (Cl) 431, C-Cl in O=[N+]([O-])c1ccc(CCF)cc1Cl 387
ΔH = 725 - 818 = -93 kJ/mol

OCC(F)Br + hydrogen fluoride (F) → OCC(F)F + hydrogen bromide (Br)
Broken: C-Br in OCC(F)Br 298, F-H in hydrogen fluoride (F) 570
Formed: C-F in OCC(F)F 507, Br-H in hydrogen bromide (Br) 365
ΔH = 868 - 872 = -4 kJ/mol

C#CC(C)N=O + hydrogen fluoride (F) → fluoromethane (CF) + C#CCN=O
Broken: C-C in C#CC(C)N=O 246, F-H in hydrogen fluoride (F) 570
Formed: C-F in fluoromethane (CF) 461, C-H in C#CCN=O 283
ΔH = 816 - 744 = 72 kJ/mol

C#CCC(C)N=O + hydrogen peroxide (OO) → hydroxymethylacetylene (C#CCO) + CC(O)N=O
Broken: C-C in C#CCC(C)N=O 200, O-O in hydrogen peroxide (OO) 210
Formed: C-O in hydroxymethylacetylene (C#CCO) 337, C-O in CC(O)N=O 291
ΔH = 410 - 628 = -218 kJ/mol